Computed electron affinities of radicals (isolated molecules, 298.15 K, ±0.4 kcal/mol)

radical: anion | electron affinity (kcal/mol)
- CC(C)CC([NH])O: CC(C)CC([NH-])O | 33.3
- CC([NH])(N)O: CC([NH-])(N)O | 34.9
- CC(C)CC([NH])(O)P(C)C: CC(C)CC([NH-])(O)P(C)C | 38.4
- CC([NH])(O)B(O)O: CC([NH-])(O)B(O)O | 40.9
- CC([NH])(O)C(F)(F)F: CC([NH-])(O)C(F)(F)F | 47.2
- CC(C)CC(N)[O]: CC(C)CC(N)[O-] | 51.0
- CC(N)(N)[O]: CC(N)(N)[O-] | 51.1
- CC([NH])(O)C#N: CC([NH-])(O)C#N | 51.3
- CC(N)([O])C(F)(F)F: CC(N)([O-])C(F)(F)F | 63.4
- CC(N)(O)B([O])O: CC(N)(O)B([O-])O | 65.8
- CC(N)([O])C#N: CC(N)([O-])C#N | 69.2